## Computed proton affinities (isolated molecules, 298.15 K, ±0.5 kcal/mol)

### N#CC1CC(C(F)(F)F)OC1=O

ion formed: atom; proton affinity (kcal/mol)
[NH+]#CC1CC(C(F)(F)F)OC1=O: N; 181.1
N#CC1CC(C(F)(F)F)OC1=[OH+]: O; 179.4

### Fc1cc(Cc2ccccc2)no1

Fc1cc(Cc2ccccc2)[nH+]o1: N; 208.5

### O=[N+]([O-])C1CCCC(Cl)O1

O=[N+]([O-])C1CCCC(Cl)[OH+]1: O; 179.8

### CC(=O)N=CCF

CC(=O)[NH+]=CCF: N; 211.0
CC(=[OH+])N=CCF: O; 204.3

### CNCSc1cc(C#N)ncn1

C[NH2+]CSc1cc(C#N)ncn1: N; 219.3
CNCSc1cc(C#N)nc[nH+]1: N; 214.6
CNCSc1cc(C#N)[nH+]cn1: N; 210.8
CNCSc1cc(C#[NH+])ncn1: N; 187.6

### CSCNC(=O)C(CC1CC1)C(N)=O

CSCNC(=O)C(CC1CC1)C(N)=[OH+]: O; 222.5
CSCNC(=[OH+])C(CC1CC1)C(N)=O: O; 221.5
C[SH+]CNC(=O)C(CC1CC1)C(N)=O: S; 211.2